Calculated geometry (isolated molecules, Å, at the energy minimum):

16
C5H8O2S
O -0.400 -0.636 0.273
H 1.623 -1.058 0.327
H 1.996 0.020 2.477
O 0.120 1.241 3.859
H -1.057 0.675 2.327
S 0.474 -0.466 -2.284
C -0.512 1.039 -2.370
H -1.528 0.815 -2.688
C 0.812 -0.585 0.867
C 1.006 0.020 2.049
C -0.058 0.690 2.791
H -0.521 1.542 -1.406
H -1.483 -1.376 -1.238
C -0.430 -1.303 -0.982
H -0.041 1.685 -3.106
H -0.002 -2.303 -0.897
SMILES: CSCO/C=C\C=O